# Geometry and vibrations, calculated (gas phase, Å, at the energy minimum)

## C#C/C=C/C=N/C(C)=O, C7H7NO

16
C#C/C=C/C=N/C(C)=O C7H7NO
O 1.6801 0.5868 -2.4398
H -1.6915 0.9452 5.4836
C -1.0544 1.0519 3.3081
H 1.1700 -2.3488 -2.9747
N 0.6314 -0.7099 -0.8443
C 0.2002 0.2755 -0.1516
C -1.3934 0.9990 4.4660
H 0.8304 -1.0798 -4.1772
C 0.6171 -1.4317 -3.1739
H 0.1156 1.2753 -0.5853
H -0.0925 -0.8781 1.6662
C 1.0277 -0.3948 -2.1720
H -0.4406 -1.6635 -3.0618
C -0.1921 0.1069 1.2323
C -0.6605 1.1465 1.9471
H -0.7475 2.1194 1.4775

Frequencies (harmonic, cm-1): 57, 77, 86, 117, 177, 198, 238, 331, 347, 452, 492, 551, 611, 644, 654, 659, 851, 882, 985, 999, 1017, 1034, 1066, 1188, 1244, 1265, 1319, 1385, 1405, 1475, 1483, 1640, 1672, 1766, 2158, 3057, 3062, 3130, 3162, 3175, 3204, 3461
Zero-point energy: 75.4 kcal/mol
Entropy at 298.15 K (vibrations below 60 cm^-1 counted as 60): 411.1 J/(mol K)
Rotational constants (GHz): 8.100, 0.535, 0.511

## C#C/C=C/C=N\C(C)=O, C7H7NO

16
C#C/C=C/C=N\C(C)=O C7H7NO
N 0.7074 -0.5676 1.7218
H -0.3890 1.0006 3.5936
H -0.6326 1.7670 2.0335
C 0.3149 -0.1148 -3.1160
O -1.4940 -1.2095 1.7456
C -0.6614 -0.3658 1.9825
C 0.3758 -0.3572 -0.6904
C -0.2323 0.0794 -4.1748
H -0.7264 0.2488 -5.0993
H 2.2086 -0.7839 0.3893
C 0.9892 -0.3437 -1.8875
H -0.6921 -0.2038 -0.6150
C -0.9549 0.9397 2.6660
C 1.1467 -0.5877 0.5239
H 2.0585 -0.5147 -1.9399
H -2.0184 1.0131 2.8666

Frequencies (harmonic, cm-1): 36, 81, 102, 119, 135, 173, 286, 312, 418, 462, 485, 561, 640, 646, 657, 695, 811, 854, 959, 982, 1015, 1029, 1070, 1158, 1234, 1277, 1324, 1396, 1420, 1475, 1483, 1645, 1686, 1765, 2159, 3053, 3112, 3128, 3159, 3173, 3199, 3460
Zero-point energy: 75.5 kcal/mol
Entropy at 298.15 K (vibrations below 60 cm^-1 counted as 60): 411.0 J/(mol K)
Rotational constants (GHz): 3.820, 0.706, 0.663

## C[S@@](=O)[C@H](CO)CS(C)(=O)=O, C5H12O4S2

23
C[S@@](=O)[C@H](CO)CS(C)(=O)=O C5H12O4S2
H -0.1927 -1.2013 -3.7392
S -0.4626 1.0018 2.0114
H -2.1946 -0.3011 0.1645
H 1.0015 2.0564 -0.1307
O -0.3556 -2.3684 -1.2046
H -0.0608 -1.1663 1.0927
H 0.2403 -0.6893 3.5300
H 2.0270 0.2548 0.8205
H 1.6365 0.2448 2.8908
H 0.5604 0.9647 4.1130
C 0.6144 0.2960 3.2578
O 0.1479 2.3054 1.6130
S -1.1712 -1.2735 -1.6534
C -1.2482 -0.0734 -0.3262
H -0.9664 0.3559 -3.3287
C -0.0869 -0.1671 0.6540
C -0.3316 -0.4479 -2.9672
H 0.6195 -0.0589 -2.6175
C 1.2708 0.1718 0.0361
O 1.2226 1.3426 -0.7463
H -1.3183 0.9152 -0.7788
H 1.5671 -0.6505 -0.6133
O -2.5192 -1.5117 -2.0778

Frequencies (harmonic, cm-1): 54, 61, 97, 132, 162, 186, 198, 201, 234, 257, 282, 303, 329, 356, 367, 461, 477, 516, 614, 658, 668, 708, 724, 788, 859, 932, 950, 956, 977, 989, 996, 1071, 1091, 1128, 1165, 1175, 1212, 1251, 1312, 1335, 1343, 1363, 1372, 1400, 1449, 1453, 1455, 1460, 1466, 1474, 1526, 3039, 3049, 3066, 3070, 3078, 3105, 3132, 3156, 3162, 3171, 3186, 3691
Zero-point energy: 114.2 kcal/mol
Entropy at 298.15 K (vibrations below 60 cm^-1 counted as 60): 471.6 J/(mol K)
Rotational constants (GHz): 1.611, 0.493, 0.456

## N#Cc1cc(F)c(O)o1, C5H2FNO2

11
N#Cc1cc(F)c(O)o1 C5H2FNO2
C 1.1453 0.0341 0.2525
N 0.2496 3.0424 2.0488
H 2.1894 0.0926 0.4999
F 1.0219 -2.0111 -1.1199
C 0.1655 0.9014 0.6273
H -1.6513 -1.9434 -1.6077
O -1.0522 0.5102 0.1256
C -0.8339 -0.6130 -0.5698
C 0.4824 -0.9462 -0.5253
C 0.1967 2.0788 1.4070
O -1.9133 -1.1459 -1.1383

Frequencies (harmonic, cm-1): 118, 145, 251, 264, 272, 328, 441, 470, 516, 597, 634, 664, 668, 825, 836, 975, 1144, 1155, 1229, 1296, 1398, 1504, 1592, 1724, 2281, 3282, 3831
Zero-point energy: 40.7 kcal/mol
Entropy at 298.15 K (vibrations below 60 cm^-1 counted as 60): 359.0 J/(mol K)
Rotational constants (GHz): 3.805, 1.116, 0.863

## N#Cc1ncccc1/C(O)=C(/O)[C@@H]1CC[C@H]2CSC[C@H]2C1, C16H18N2O2S

39
N#Cc1ncccc1/C(O)=C(/O)[C@@H]1CC[C@H]2CSC[C@H]2C1 C16H18N2O2S
H 0.3500 -2.4453 0.8302
C 0.9260 -2.6912 -1.2356
H 1.9601 -3.0982 0.6058
N 0.6163 0.0602 3.3013
C -3.2111 2.4791 2.1758
C 1.2527 -2.3634 0.2185
S -1.5650 -3.6940 -1.0695
H 0.3196 -4.4285 -2.3865
H 1.3772 -0.0405 -2.2493
C -0.6845 2.5029 1.1119
C -1.6400 3.4031 0.6325
C 0.4864 -0.2087 -1.6380
H -1.5240 -1.4148 -0.2985
C 0.6702 2.5198 0.5408
C -0.0049 -1.6408 -1.8517
O 1.2031 3.7832 0.5101
H 2.0605 3.7118 0.0743
C -2.9160 3.3907 1.1643
H -4.2020 2.4310 2.6065
H -3.6768 4.0674 0.8045
C 0.2032 -4.0249 -1.3822
H 2.0804 -0.7449 1.3904
C -1.3975 -1.8924 -1.2693
H -0.0615 -1.8349 -2.9262
C 1.3232 1.4808 -0.0018
H 2.7555 -0.9125 -0.2352
H -2.1777 -1.5287 -1.9346
H 3.1101 1.0323 -0.5532
H -0.2689 0.5016 -1.9819
O 2.5389 1.8033 -0.5788
H -0.0803 -0.0177 0.4208
C 0.8305 0.0798 -0.1698
C 1.8284 -0.9588 0.3525
H 0.5539 -4.7632 -0.6631
H -1.3645 4.0927 -0.1520
C -1.0817 1.6701 2.1639
N -2.3168 1.6366 2.6817
H 1.8627 -2.7218 -1.8019
C -0.1356 0.7787 2.7933

Frequencies (harmonic, cm-1): 28, 35, 51, 80, 84, 101, 115, 130, 172, 178, 200, 224, 230, 258, 273, 309, 322, 342, 353, 358, 388, 440, 453, 477, 500, 506, 547, 554, 581, 592, 603, 617, 661, 678, 719, 760, 768, 784, 799, 825, 831, 850, 860, 886, 927, 942, 958, 973, 980, 1009, 1016, 1052, 1058, 1068, 1077, 1090, 1104, 1125, 1137, 1148, 1160, 1200, 1217, 1232, 1245, 1249, 1260, 1264, 1282, 1284, 1295, 1300, 1306, 1324, 1326, 1348, 1361, 1370, 1383, 1400, 1408, 1430, 1456, 1484, 1491, 1496, 1498, 1501, 1510, 1602, 1632, 1754, 2283, 2973, 3016, 3023, 3035, 3037, 3061, 3061, 3068, 3082, 3090, 3100, 3114, 3116, 3185, 3204, 3217, 3772, 3834
Zero-point energy: 199.5 kcal/mol
Entropy at 298.15 K (vibrations below 60 cm^-1 counted as 60): 587.5 J/(mol K)
Rotational constants (GHz): 0.437, 0.198, 0.170